Electron affinities of radicals (calculated, isolated molecules, 298.15 K, ±1.9 kJ/mol)

| radical | anion | electron affinity (kJ/mol) |
| --- | --- | --- |
| [CH2]C(=O)CC#CCS | [CH2-]C(=O)CC#CCS | 199 |
| CC(=O)[CH]C#CCS | CC(=O)[CH-]C#CCS | 204 |
| CC(=O)CC#CC[S] | CC(=O)CC#CC[S-] | 244 |